Conformers (computed, gas phase, atoms numbered as in the SMILES, hydrogens last, from a machine-learned potential, ±0.4 kJ/mol):

**CC(=O)CO[C@](c1nnns1)(C(F)(F)F)[C@@]1(C=O)C[C@]1(N)O**

| conformer | shape | energy above the lowest (kJ/mol) |
| --- | --- | --- |
| 1 | C1-C2-C4-O5 24°; C2-C4-O5-C6 -153°; C4-O5-C6-C7 64°; O5-C6-C7-N8 12°; O5-C6-C12-F13 -51°; hydrogen bond O22-H···O18 1.89 Å | 0.0 |
| 2 | C1-C2-C4-O5 -163°; C2-C4-O5-C6 -146°; C4-O5-C6-C7 72°; O5-C6-C7-N8 -171°; O5-C6-C12-F13 75°; hydrogen bond O22-H···O18 1.88 Å | 3.3 |
| 3 | C1-C2-C4-O5 -68°; C2-C4-O5-C6 -99°; C4-O5-C6-C7 -68°; O5-C6-C7-N8 6°; O5-C6-C12-F13 -178°; hydrogen bond O22-H···O3 1.99 Å | 6.5 |
| 4 | C1-C2-C4-O5 166°; C2-C4-O5-C6 143°; C4-O5-C6-C7 -179°; O5-C6-C7-N8 163°; O5-C6-C12-F13 -82°; hydrogen bond O22-H···O18 1.93 Å | 8.1 |
| 5 | C1-C2-C4-O5 -174°; C2-C4-O5-C6 -109°; C4-O5-C6-C7 137°; O5-C6-C7-N8 148°; O5-C6-C12-F13 -76°; hydrogen bond O22-H···O18 1.86 Å | 10.3 |

**CC(=O)CO[C@](c1nnns1)(C(F)(F)F)[C@@]1(C=O)C[C@@]1(N)O**

| conformer | shape | energy above the lowest (kJ/mol) |
| --- | --- | --- |
| 1 | C1-C2-C4-O5 171°; C2-C4-O5-C6 108°; C4-O5-C6-C7 -175°; O5-C6-C7-N8 -176°; O5-C6-C12-F13 73°; hydrogen bond O22-H···O3 1.92 Å | 0.0 |
| 2 | C1-C2-C4-O5 180°; C2-C4-O5-C6 176°; C4-O5-C6-C7 36°; O5-C6-C7-N8 53°; O5-C6-C12-F13 179°; hydrogen bond O22-H···O5 1.97 Å | 11.9 |
| 3 | C1-C2-C4-O5 20°; C2-C4-O5-C6 -169°; C4-O5-C6-C7 -80°; O5-C6-C7-N8 164°; O5-C6-C12-F13 53°; hydrogen bond O22-H···N8 2.11 Å | 16.7 |
| 4 | C1-C2-C4-O5 -178°; C2-C4-O5-C6 179°; C4-O5-C6-C7 47°; O5-C6-C7-N8 30°; O5-C6-C12-F13 -177°; hydrogen bond O22-H···O3 2.22 Å; hydrogen bond O22-H···O5 2.01 Å | 23.3 |
| 5 | C1-C2-C4-O5 170°; C2-C4-O5-C6 -113°; C4-O5-C6-C7 51°; O5-C6-C7-N8 -11°; O5-C6-C12-F13 -150°; hydrogen bond O22-H···O3 1.95 Å | 23.9 |

**C=CCOC(=O)N[C@H](c1nnc(Br)o1)C(F)(F)F**

| conformer | shape | energy above the lowest (kJ/mol) |
| --- | --- | --- |
| 1 | C1-C2-C3-O4 -116°; C2-C3-O4-C5 -79°; C3-O4-C5-O6 -2°; O4-C5-N7-C8 170°; C5-N7-C8-C9 -122° | 0.0 |
| 2 | C1-C2-C3-O4 -116°; C2-C3-O4-C5 85°; C3-O4-C5-O6 6°; O4-C5-N7-C8 170°; C5-N7-C8-C9 -117° | 0.7 |
| 3 | C1-C2-C3-O4 -124°; C2-C3-O4-C5 -175°; C3-O4-C5-O6 -1°; O4-C5-N7-C8 171°; C5-N7-C8-C9 -125° | 1.3 |
| 4 | C1-C2-C3-O4 0°; C2-C3-O4-C5 177°; C3-O4-C5-O6 -1°; O4-C5-N7-C8 169°; C5-N7-C8-C9 -119° | 1.9 |
| 5 | C1-C2-C3-O4 0°; C2-C3-O4-C5 -179°; C3-O4-C5-O6 0°; O4-C5-N7-C8 167°; C5-N7-C8-C9 -104° | 2.2 |

**CCO[C@H]1CC[C@H](B(O)O)[C@H](N(C)C)[C@@H]1CN**

| conformer | shape | energy above the lowest (kJ/mol) |
| --- | --- | --- |
| 1 | C1-C2-O3-C4 176°; C2-O3-C4-C5 77°; C6-C7-B8-O9 -165°; C7-B8-O9-H29 10°; C7-B8-O10-H30 177°; hydrogen bond O9-H···N12 1.95 Å; hydrogen bond N17-H···O3 2.25 Å | 0.0 |
| 2 | C1-C2-O3-C4 81°; C2-O3-C4-C5 79°; C6-C7-B8-O9 -21°; C7-B8-O9-H29 178°; C7-B8-O10-H30 1°; O3 on C4 equatorial; B8 on C7 equatorial; N12 on C11 axial; C16 on C15 equatorial | 15.3 |
| 3 | C1-C2-O3-C4 -179°; C2-O3-C4-C5 82°; C6-C7-B8-O9 160°; C7-B8-O9-H29 0°; C7-B8-O10-H30 0°; O3 on C4 equatorial; B8 on C7 equatorial; N12 on C11 axial; C16 on C15 equatorial | 20.0 |

**CCO[C@H]1CC[C@H](B(O)O)[C@@H](N(C)C)[C@@H]1CN**

| conformer | shape | energy above the lowest (kJ/mol) |
| --- | --- | --- |
| 1 | C1-C2-O3-C4 171°; C2-O3-C4-C5 71°; C6-C7-B8-O9 24°; C7-B8-O9-H29 178°; C7-B8-O10-H30 1°; O3 on C4 equatorial; B8 on C7 equatorial; N12 on C11 equatorial; C16 on C15 equatorial; hydrogen bond O10-H···N12 1.78 Å | 0.0 |
| 2 | C1-C2-O3-C4 179°; C2-O3-C4-C5 85°; C6-C7-B8-O9 121°; C7-B8-O9-H29 -176°; C7-B8-O10-H30 179°; O3 on C4 equatorial; B8 on C7 equatorial; N12 on C11 equatorial; C16 on C15 equatorial | 26.4 |
| 3 | C1-C2-O3-C4 171°; C2-O3-C4-C5 73°; C6-C7-B8-O9 116°; C7-B8-O9-H29 179°; C7-B8-O10-H30 -179°; O3 on C4 equatorial; B8 on C7 equatorial; N12 on C11 equatorial; C16 on C15 equatorial | 27.5 |
| 4 | C1-C2-O3-C4 -120°; C2-O3-C4-C5 75°; C6-C7-B8-O9 -58°; C7-B8-O9-H29 -2°; C7-B8-O10-H30 3°; O3 on C4 equatorial; B8 on C7 equatorial; N12 on C11 equatorial; C16 on C15 equatorial | 31.5 |
| 5 | C1-C2-O3-C4 179°; C2-O3-C4-C5 81°; C6-C7-B8-O9 -61°; C7-B8-O9-H29 179°; C7-B8-O10-H30 -177°; O3 on C4 equatorial; B8 on C7 equatorial; N12 on C11 equatorial; C16 on C15 equatorial; hydrogen bond N17-H···O3 2.23 Å | 32.7 |

**CCO[C@H]1CC[C@@H](B(O)O)[C@H](N(C)C)[C@H]1CN**

| conformer | shape | energy above the lowest (kJ/mol) |
| --- | --- | --- |
| 1 | C1-C2-O3-C4 -179°; C2-O3-C4-C5 88°; C6-C7-B8-O9 61°; C7-B8-O9-H29 -178°; C7-B8-O10-H30 -3°; O3 on C4 axial; B8 on C7 equatorial; N12 on C11 equatorial; C16 on C15 equatorial | 0.0 |
| 2 | C1-C2-O3-C4 171°; C2-O3-C4-C5 71°; C6-C7-B8-O9 -116°; C7-B8-O9-H29 -180°; C7-B8-O10-H30 179°; O3 on C4 axial; B8 on C7 equatorial; N12 on C11 equatorial; C16 on C15 equatorial | 5.3 |
| 3 | C1-C2-O3-C4 85°; C2-O3-C4-C5 87°; C6-C7-B8-O9 -118°; C7-B8-O9-H29 177°; C7-B8-O10-H30 -178°; O3 on C4 axial; B8 on C7 equatorial; N12 on C11 equatorial; C16 on C15 equatorial; hydrogen bond N17-H···O3 2.28 Å | 9.6 |
| 4 | C1-C2-O3-C4 -179°; C2-O3-C4-C5 87°; C6-C7-B8-O9 -117°; C7-B8-O9-H29 177°; C7-B8-O10-H30 -178°; O3 on C4 axial; B8 on C7 equatorial; N12 on C11 equatorial; C16 on C15 equatorial | 10.8 |
| 5 | C1-C2-O3-C4 171°; C2-O3-C4-C5 71°; C6-C7-B8-O9 -119°; C7-B8-O9-H29 177°; C7-B8-O10-H30 -179°; O3 on C4 axial; B8 on C7 equatorial; N12 on C11 equatorial; C16 on C15 equatorial | 11.2 |